Computed forces (eV/Å, ±0.009) and positions (Å), distorted molecules. Atoms in the order of the SMILES, hydrogens last

# CC(=O)C(=O)CC(C)C

Energy above the relaxed shape: 9.386 eV

atom,Fx (eV/Å),Fy (eV/Å),Fz (eV/Å),x (Å),y (Å),z (Å)
C1,5.347,6.273,7.324,2.509,-0.583,2.442
C2,-5.055,-9.137,-7.645,1.614,-0.987,1.595
O3,-0.057,5.064,1.992,1.599,-2.250,1.126
C4,1.130,3.548,1.665,0.580,-0.117,0.957
O5,-0.362,-3.815,-1.687,0.524,1.087,1.394
C6,6.436,13.866,-5.120,-0.237,-0.765,-0.107
C7,7.774,-6.066,-12.665,-1.290,0.478,-0.607
C8,8.384,-13.110,11.969,-2.373,-0.076,-1.594
C9,-5.872,9.040,11.069,-0.376,1.349,-1.690
H10,-0.428,-2.008,0.808,2.993,0.410,2.019
H11,0.073,-0.175,-1.048,3.184,-1.259,2.969
H12,0.411,-0.557,-1.446,1.986,-0.081,3.358
H13,1.394,-1.302,-1.683,0.199,-1.057,-0.981
H14,-11.037,-10.537,7.165,-0.846,-1.220,0.271
H15,-3.913,5.812,7.586,-1.665,0.991,0.040
H16,-0.125,1.935,2.951,-2.001,-0.977,-2.467
H17,-0.235,0.799,-2.290,-2.956,-0.678,-0.779
H18,-8.284,9.334,-10.178,-2.790,0.339,-2.213
H19,-1.828,-2.003,-1.095,0.431,2.090,-1.119
H20,1.355,-1.557,-0.032,-1.121,2.169,-2.051
H21,4.895,-5.407,-7.640,0.105,0.946,-2.343

# C1=C[C@@H]2[C@H](C=C1)[C@H]2c1ccccc1

Energy above the relaxed shape: 2.187 eV

atom,Fx (eV/Å),Fy (eV/Å),Fz (eV/Å),x (Å),y (Å),z (Å)
C1,-0.867,4.001,1.793,1.198,1.527,-2.978
C2,0.554,-0.647,-2.930,1.061,2.010,-1.669
C3,0.138,8.631,2.253,1.043,0.973,-0.591
C4,2.563,-6.966,-0.077,1.239,-0.352,-0.879
C5,0.570,1.733,-1.713,1.468,-0.771,-2.264
C6,0.238,-4.293,1.122,1.406,0.201,-3.262
C7,-5.788,-1.799,1.714,-0.079,0.093,-0.489
C8,3.121,1.835,-4.328,-0.750,-0.315,0.893
C9,6.515,0.587,0.496,-0.007,-0.378,1.993
C10,-2.340,-0.134,1.392,-0.453,-0.711,3.200
C11,0.880,-1.280,0.817,-1.832,-0.902,3.309
C12,-2.378,1.043,0.633,-2.608,-0.920,2.192
C13,-4.770,-0.556,-3.828,-2.049,-0.508,1.010
H14,0.094,-0.329,0.637,1.167,2.237,-3.823
H15,-0.073,-1.245,0.681,1.038,3.122,-1.587
H16,0.297,-0.878,-0.776,1.285,1.451,0.394
H17,-0.344,0.907,-0.767,1.722,-1.032,-0.120
H18,-0.323,0.060,0.063,1.857,-1.759,-2.486
H19,0.201,-0.127,-0.557,1.538,-0.111,-4.272
H20,1.089,0.274,0.172,-0.907,0.084,-1.232
H21,-2.201,-0.324,-0.157,1.151,-0.185,1.935
H22,0.737,-0.021,0.760,0.153,-0.773,4.057
H23,-0.392,0.059,0.760,-2.234,-1.245,4.230
H24,1.100,-0.252,-0.450,-3.714,-0.995,2.332
H25,1.376,-0.282,2.288,-2.719,-0.403,0.029

# CC(C)/C=C\[C@@H](C=O)[C@H]1CO1

Energy above the relaxed shape: 1.459 eV

atom,Fx (eV/Å),Fy (eV/Å),Fz (eV/Å),x (Å),y (Å),z (Å)
C1,1.375,-2.113,-0.333,-2.105,-1.394,-0.101
C2,-2.886,1.741,-0.565,-1.038,-0.848,0.856
C3,-1.904,-1.474,2.393,-1.250,-1.332,2.240
C4,4.782,0.382,-1.625,0.247,-1.191,0.372
C5,-2.575,-0.570,1.019,1.271,-0.367,-0.041
C6,-2.636,2.924,2.079,1.223,1.097,-0.081
C7,-1.406,-1.803,-1.925,2.482,1.781,0.359
O8,1.325,2.294,-1.306,3.070,2.523,-0.346
C9,-1.102,-2.389,-2.042,0.677,1.784,-1.308
C10,-2.973,7.217,0.470,0.615,0.918,-2.547
O11,2.531,-0.680,-0.016,-0.644,1.269,-1.757
H12,0.376,0.366,0.060,-2.064,-2.502,-0.164
H13,-1.957,0.858,0.860,-3.074,-1.246,0.227
H14,0.244,0.481,-0.356,-2.014,-1.043,-1.110
H15,0.782,-0.665,0.112,-1.263,0.250,0.826
H16,0.043,1.407,-0.222,-1.178,-2.469,2.332
H17,1.062,-0.393,-0.788,-2.289,-1.068,2.633
H18,0.438,-0.040,-0.404,-0.616,-0.895,3.014
H19,-0.697,0.160,0.239,0.569,-2.241,0.309
H20,1.336,-1.054,-0.542,2.185,-0.764,-0.337
H21,0.978,-0.831,-0.630,0.459,1.481,0.705
H22,1.022,-0.816,2.920,2.925,1.409,1.204
H23,0.394,-0.134,-0.003,0.708,2.863,-1.376
H24,1.102,-4.046,0.193,0.943,-0.014,-2.563
H25,0.346,-0.821,0.412,0.555,1.507,-3.480

# Nc1ccc(C(=O)C(=O)C(F)(F)F)cc1

Energy above the relaxed shape: 11.326 eV

atom,Fx (eV/Å),Fy (eV/Å),Fz (eV/Å),x (Å),y (Å),z (Å)
N1,7.701,5.572,13.053,1.136,1.860,3.334
C2,-9.959,-12.705,-13.500,0.746,1.320,2.375
C3,6.263,8.403,4.404,0.786,1.551,0.983
C4,-8.111,-12.242,13.914,0.443,1.068,-0.153
C5,0.606,-2.769,0.761,-0.493,-0.095,0.045
C6,10.106,18.242,0.640,-0.991,-1.175,-1.112
O7,-7.294,-14.728,1.514,-1.431,-2.137,-1.005
C8,-7.331,4.561,-1.516,-0.530,-0.524,-2.505
O9,2.771,-2.556,2.234,-1.087,0.610,-2.829
C10,5.583,0.734,2.810,-0.615,-1.417,-3.680
F11,-2.962,-0.699,-1.802,-1.595,-2.174,-3.815
F12,1.128,-0.524,-2.764,0.332,-2.316,-3.035
F13,-0.489,-2.566,0.314,-0.198,-0.683,-4.743
C14,-2.935,-2.271,-8.385,-0.566,-0.672,1.480
C15,4.600,6.194,4.906,-0.127,0.016,2.431
H16,-0.450,3.000,-4.392,1.300,1.149,4.412
H17,-1.074,-0.481,2.112,1.959,2.452,2.978
H18,-0.678,-1.294,0.506,1.415,2.531,0.782
H19,2.360,5.953,-16.761,0.516,1.299,-0.956
H20,0.322,1.145,-0.722,-1.042,-1.662,1.712
H21,-0.158,-0.970,2.673,-0.192,-0.365,3.377

# C#C/C=C/OS(=O)(=O)O

Energy above the relaxed shape: 0.514 eV

atom,Fx (eV/Å),Fy (eV/Å),Fz (eV/Å),x (Å),y (Å),z (Å)
C1,0.029,0.022,-0.021,1.433,2.294,-2.539
C2,-0.007,-0.002,0.008,0.678,1.797,-1.740
C3,-0.010,0.008,-0.020,-0.238,1.226,-0.816
C4,0.033,0.019,-0.014,0.164,0.368,0.120
O5,0.129,-0.108,-0.010,-0.776,-0.115,1.022
S6,-1.245,-0.662,-0.579,-0.450,-1.469,1.777
O7,0.141,0.141,0.229,-1.477,-1.602,2.732
O8,-0.170,-0.319,-0.396,0.924,-1.513,2.088
O9,9.663,2.437,1.145,-0.772,-2.554,0.626
H10,-0.018,-0.012,0.013,2.106,2.730,-3.236
H11,0.003,-0.005,0.004,-1.281,1.505,-0.876
H12,-0.003,0.007,-0.010,1.178,0.033,0.273
H13,-8.541,-1.526,-0.350,-1.601,-2.726,0.559

# C=CC[C@@H]1CC[C@H](C#N)C1=O

Energy above the relaxed shape: 5.491 eV

atom,Fx (eV/Å),Fy (eV/Å),Fz (eV/Å),x (Å),y (Å),z (Å)
C1,-5.248,-8.280,6.929,-0.486,1.732,-2.560
C2,-8.090,8.653,0.342,-0.345,0.343,-1.983
C3,5.426,-4.297,-4.924,-1.512,-0.275,-1.019
C4,1.745,-0.029,1.628,-0.900,-0.627,0.273
C5,-0.885,6.483,0.244,-0.483,0.537,1.036
C6,5.944,0.568,-0.675,0.413,0.170,2.130
C7,-6.634,-6.235,5.522,1.511,-0.783,1.316
C8,9.636,6.667,-5.964,2.391,-0.166,0.565
N9,-5.453,-3.969,3.212,3.283,0.494,-0.014
C10,-1.103,6.676,0.956,0.397,-1.514,0.412
O11,1.710,-6.434,-4.116,0.599,-2.337,-0.330
H12,3.965,2.290,-4.456,0.122,1.978,-3.253
H13,1.075,0.830,-0.493,-1.542,2.022,-2.395
H14,5.811,-3.662,-0.793,0.494,-0.074,-2.140
H15,-1.834,1.162,0.061,-2.373,0.285,-0.988
H16,-0.710,2.447,1.404,-1.603,-1.342,-1.614
H17,-1.900,-1.009,1.130,-1.535,-1.175,0.884
H18,-1.164,-2.520,1.306,0.045,1.430,0.370
H19,0.792,-0.664,-0.673,-1.361,1.108,1.491
H20,-1.953,-0.438,-0.695,1.157,0.914,2.604
H21,-1.056,-1.294,1.544,0.017,-0.416,2.879
H22,-0.070,3.058,-1.489,1.838,-1.797,1.970

# Cc1ccc(N2CC2)cc1

Energy above the relaxed shape: 1.224 eV

atom,Fx (eV/Å),Fy (eV/Å),Fz (eV/Å),x (Å),y (Å),z (Å)
C1,2.051,-0.532,1.702,0.575,-1.482,-3.149
C2,-0.857,0.197,0.195,0.280,-0.765,-1.859
C3,-2.515,-1.434,0.413,-0.880,-0.976,-1.167
C4,6.447,1.189,-3.121,-1.255,-0.305,0.018
C5,1.301,0.794,-2.275,-0.339,0.583,0.596
N6,-1.557,0.470,1.416,-0.618,1.368,1.681
C7,4.189,2.640,0.147,0.260,1.334,2.818
C8,-3.329,-2.468,0.223,-0.970,0.686,2.932
C9,-2.815,-2.836,-0.303,0.856,0.925,-0.120
C10,4.178,1.963,-1.205,1.074,0.186,-1.272
H11,-0.962,0.117,-0.556,1.693,-1.611,-3.138
H12,-0.224,0.213,-0.396,0.170,-2.493,-3.084
H13,-0.258,0.151,-0.593,0.266,-0.931,-4.008
H14,0.500,0.899,0.431,-1.568,-1.774,-1.555
H15,-5.479,-1.616,3.086,-2.021,-0.529,0.541
H16,-0.787,0.457,0.648,1.195,0.757,2.620
H17,0.027,-1.604,-0.654,0.395,2.354,3.310
H18,0.160,0.981,0.135,-1.013,-0.427,2.866
H19,0.428,-0.077,-0.251,-1.799,1.113,3.506
H20,0.973,0.985,0.450,1.523,1.639,0.238
H21,-1.471,-0.492,0.514,2.071,0.443,-1.781

# C/N=C(/CF)CP(C)C

Energy above the relaxed shape: 4.159 eV

atom,Fx (eV/Å),Fy (eV/Å),Fz (eV/Å),x (Å),y (Å),z (Å)
C1,3.132,-4.219,0.234,-1.504,-2.091,-0.075
N2,-0.304,0.731,-2.420,-0.688,-1.810,1.195
C3,-5.722,-2.504,-1.758,0.316,-0.934,1.143
C4,6.537,4.795,-0.415,0.556,-0.639,2.491
F5,-0.538,0.301,0.704,2.093,-0.725,2.422
C6,5.437,-2.833,1.489,0.754,-0.188,-0.063
P7,-1.564,3.046,-2.824,0.535,1.519,0.058
C8,0.023,-2.795,6.346,-1.195,1.558,-0.758
C9,-4.338,-3.509,0.241,1.340,2.065,-1.614
H10,0.582,1.873,0.294,-2.220,-2.972,0.065
H11,-0.629,0.634,1.264,-0.809,-2.565,-0.878
H12,-1.307,1.865,-0.372,-1.840,-1.266,-0.598
H13,-0.719,-0.603,-0.563,0.489,0.397,2.881
H14,-1.678,-3.222,2.742,0.415,-1.331,3.175
H15,-1.508,-0.725,-1.772,0.570,-0.695,-0.947
H16,-2.619,1.155,0.710,1.983,-0.451,-0.131
H17,-1.160,3.355,-0.681,-1.593,2.479,-0.784
H18,0.183,-1.621,-3.262,-1.578,0.879,-1.407
H19,1.527,1.345,-0.839,-1.919,1.056,0.086
H20,-0.223,1.240,-0.535,1.113,3.062,-1.834
H21,4.939,-0.229,0.432,2.287,1.808,-1.540
H22,-0.052,1.919,0.985,0.997,1.251,-2.380